**Conformers, calculated (isolated molecules, atoms numbered as in the SMILES, hydrogens last, from a machine-learned potential, ±0.4 kJ/mol)**

C[Si](C)(C)c1cc(CO[C@@]23CCC[C@H]2C[C@@H](O)CC3)nnn1:

conformer	shape	relative energy (kJ/mol)
1	C1-Si2-C5-C6 -122°; C6-C7-C8-O9 -5°; C7-C8-O9-C10 156°; C8-O9-C10-C11 61°; C15-C16-O17-H45 -178°; O9 on C10 axial; C11 on C10 equatorial; C13 on C14 equatorial; O17 on C16 equatorial	0.0
2	C1-Si2-C5-C6 122°; C6-C7-C8-O9 10°; C7-C8-O9-C10 -155°; C8-O9-C10-C11 74°; C15-C16-O17-H45 61°; O9 on C10 axial; C11 on C10 equatorial; C13 on C14 equatorial; O17 on C16 equatorial	0.8
3	C1-Si2-C5-C6 1°; C6-C7-C8-O9 5°; C7-C8-O9-C10 -160°; C8-O9-C10-C11 76°; C15-C16-O17-H45 -54°; O9 on C10 axial; C11 on C10 equatorial; C13 on C14 equatorial; O17 on C16 equatorial	0.9
4	C1-Si2-C5-C6 2°; C6-C7-C8-O9 -18°; C7-C8-O9-C10 -110°; C8-O9-C10-C11 62°; C15-C16-O17-H45 -55°; O9 on C10 axial; C11 on C10 equatorial; C13 on C14 equatorial; O17 on C16 equatorial	1.8
5	C1-Si2-C5-C6 -29°; C6-C7-C8-O9 -17°; C7-C8-O9-C10 158°; C8-O9-C10-C11 58°; C15-C16-O17-H45 -56°; O9 on C10 axial; C11 on C10 equatorial; C13 on C14 equatorial; O17 on C16 equatorial	2.4

C[Si](C)(C)[C@@H]1NCC[C@@H]([C@@H](O)c2ccccn2)[C@@H](CN)CN1:

conformer	shape	relative energy (kJ/mol)
1	C1-Si2-C5-N6 177°; C8-C9-C10-O11 57°; C9-C10-O11-H40 42°; C9-C10-C12-C13 -127°; C9-C18-C19-N20 -71°; hydrogen bond O11-H···N20 1.83 Å	0.0
2	C1-Si2-C5-N6 55°; C8-C9-C10-O11 179°; C9-C10-O11-H40 82°; C9-C10-C12-C13 102°; C9-C18-C19-N20 54°; hydrogen bond O11-H···N17 2.18 Å	2.0
3	C1-Si2-C5-N6 -164°; C8-C9-C10-O11 66°; C9-C10-O11-H40 -24°; C9-C10-C12-C13 -118°; C9-C18-C19-N20 -159°; hydrogen bond O11-H···N6 1.73 Å	4.5
4	C1-Si2-C5-N6 41°; C8-C9-C10-O11 -173°; C9-C10-O11-H40 83°; C9-C10-C12-C13 106°; C9-C18-C19-N20 -168°; hydrogen bond O11-H···N17 2.20 Å	12.1
5	C1-Si2-C5-N6 62°; C8-C9-C10-O11 53°; C9-C10-O11-H40 120°; C9-C10-C12-C13 63°; C9-C18-C19-N20 -168°; hydrogen bond O11-H···N17 1.96 Å	14.0

C[Si](C)(C)[C@@H]1NCC[C@@H]([C@@H](O)c2ccccn2)[C@H](CN)CN1:

conformer	shape	relative energy (kJ/mol)
1	C1-Si2-C5-N6 52°; C8-C9-C10-O11 64°; C9-C10-O11-H40 120°; C9-C10-C12-C13 65°; C9-C18-C19-N20 176°; hydrogen bond O11-H···N17 1.96 Å	0.0
2	C1-Si2-C5-N6 -50°; C8-C9-C10-O11 77°; C9-C10-O11-H40 122°; C9-C10-C12-C13 61°; C9-C18-C19-N20 -66°; hydrogen bond O11-H···N17 1.90 Å; hydrogen bond N22-H···O11 2.03 Å	6.2
3	C1-Si2-C5-N6 -69°; C8-C9-C10-O11 68°; C9-C10-O11-H40 -56°; C9-C10-C12-C13 -110°; C9-C18-C19-N20 175°	11.1
4	C1-Si2-C5-N6 -70°; C8-C9-C10-O11 -67°; C9-C10-O11-H40 106°; C9-C10-C12-C13 80°; C9-C18-C19-N20 63°; hydrogen bond O11-H···N17 1.98 Å	11.3
5	C1-Si2-C5-N6 65°; C8-C9-C10-O11 -68°; C9-C10-O11-H40 114°; C9-C10-C12-C13 72°; C9-C18-C19-N20 -57°; hydrogen bond O11-H···N17 1.95 Å	12.7